# Conformers, computed (isolated molecules, atoms numbered as in the SMILES, hydrogens last, ±0.1 kcal/mol)

## O=C(O)[C@@H]1CNCCCS1

conformer	shape	energy above the lowest (kcal/mol)
1	O1-C2-O3-H11 179°; O1-C2-C4-C5 -144°; hydrogen bond O3-H···N6 1.80 Å	0.00
2	O1-C2-O3-H11 2°; O1-C2-C4-C5 36°	0.85
3	O1-C2-O3-H11 171°; O1-C2-C4-C5 -10°	2.04
4	O1-C2-O3-H11 -1°; O1-C2-C4-C5 126°	2.25
5	O1-C2-O3-H11 -1°; O1-C2-C4-C5 85°	2.40

## CC(=O)NCC(F)F

conformer	shape	energy above the lowest (kcal/mol)
1	C1-C2-N4-C5 -180°; C2-N4-C5-C6 82°; N4-C5-C6-F7 -180°	0.00
2	C1-C2-N4-C5 -177°; C2-N4-C5-C6 80°; N4-C5-C6-F7 180°	0.15
3	C1-C2-N4-C5 172°; C2-N4-C5-C6 -110°; N4-C5-C6-F7 58°	1.19
4	C1-C2-N4-C5 -176°; C2-N4-C5-C6 114°; N4-C5-C6-F7 59°	1.20
5	C1-C2-N4-C5 8°; C2-N4-C5-C6 94°; N4-C5-C6-F7 63°	3.94

## N#C[C@@H]1CC[C@H]2NCN[C@@H]12

conformer	shape	energy above the lowest (kcal/mol)
1	differs in other angles	0.00
2	differs in other angles	1.43
3	differs in other angles	3.30
4	differs in other angles	3.39
5	differs in other angles	3.56